Heats of reaction (calculated, gas phase, 298.15 K, ±0.7 kcal/mol)

reaction: type | reaction enthalpy (kcal/mol) | ΔG (kcal/mol)
- NC=C(c1ccco1)C1CC1 + methane, C -> methylcyclopropane, CC1CC1 + NC=Cc1ccco1: exchange of groups with methane | 4.9 | 2.7
- NC=C(c1ccco1)C1CC1 + hydrogen, [H][H] -> CC(C)C(=CN)c1ccco1: opening of the three-membered ring with hydrogen | -35.5 | -27.2
- NC=C(c1ccco1)C1CC1 + hydrogen bromide, Br -> NC(Br)C(c1ccco1)C1CC1: addition of hydrogen bromide to the C=C bond | -12.2 | -1.3
- NC=C(c1ccco1)C1CC1 + chlorine, ClCl -> NC=C(c1ccco1)C1(Cl)CC1 + hydrogen chloride, Cl: chlorination of a saturated carbon | -30.2 | -29.4
- Sn1cccc1 + chlorine, ClCl -> Sn1ccc(Cl)c1 + hydrogen chloride, Cl: chlorination of the aromatic ring | -26.9 | -26.6
- Sn1cccc1 + chlorine, ClCl -> Sn1cccc1Cl + hydrogen chloride, Cl: chlorination of the aromatic ring | -26.1 | -25.7
- Sn1cccc1 + nitric acid, O[N+](=O)[O-] -> O=[N+]([O-])c1cccn1S + water, O: nitration of the aromatic ring with nitric acid | -25.3 | -23.9
- Sn1cccc1 + nitric acid, O[N+](=O)[O-] -> O=[N+]([O-])c1ccn(S)c1 + water, O: nitration of the aromatic ring with nitric acid | -29.8 | -28.5
- Fc1ccnc(-c2ccco2)n1 + nitric acid, O[N+](=O)[O-] -> O=[N+]([O-])c1ccoc1-c1nccc(F)n1 + water, O: nitration of the aromatic ring with nitric acid | -21.1 | -19.5
- Fc1ccnc(-c2ccco2)n1 + chlorine, ClCl -> Fc1nc(-c2ccco2)ncc1Cl + hydrogen chloride, Cl: chlorination of the aromatic ring | -25.1 | -24.6
- Fc1ccnc(-c2ccco2)n1 + nitric acid, O[N+](=O)[O-] -> O=[N+]([O-])c1coc(-c2nccc(F)n2)c1 + water, O: nitration of the aromatic ring with nitric acid | -26.3 | -24.9
- Fc1ccnc(-c2ccco2)n1 + chlorine, ClCl -> Fc1ccnc(-c2ccc(Cl)o2)n1 + hydrogen chloride, Cl: chlorination of the aromatic ring | -26.5 | -25.9
- CCCNC(=O)C(N)C(=O)O + chlorine, ClCl -> NC(C(=O)O)C(=O)NCCCCl + hydrogen chloride, Cl: chlorination of a saturated carbon | -27.9 | -27.3
- CCCNC(=O)C(N)C(=O)O + methane, C -> ethane, CC + CCNC(=O)C(N)C(=O)O: exchange of groups with methane | 2.9 | 1.7
- CCCNC(=O)C(N)C(=O)O + water, O -> CCCN + NC(C(=O)O)C(=O)O: hydrolysis of the C(=O)-N bond | 11.9 | 10.4
- CCCNC(=O)C(N)C(=O)O + methylamine, CN -> CCCNC(=O)C(N)C(=O)NC + water, O: condensation of the acid with methylamine | -9.2 | -8.6
- O=[N+]([O-])Cc1cc[nH]c1 + chlorine, ClCl -> O=[N+]([O-])Cc1cc[nH]c1Cl + hydrogen chloride, Cl: chlorination of the aromatic ring | -26.7 | -26.1
- O=[N+]([O-])Cc1cc[nH]c1 + nitric acid, O[N+](=O)[O-] -> O=[N+]([O-])Cc1cc[nH]c1[N+](=O)[O-] + water, O: nitration of the aromatic ring with nitric acid | -29.6 | -27.6
- O=[N+]([O-])Cc1cc[nH]c1 + methane, C -> nitromethane, C[N+](=O)[O-] + Cc1cc[nH]c1: exchange of groups with methane | 4.7 | 1.9
- O=[N+]([O-])Cc1cc[nH]c1 + chlorine, ClCl -> O=[N+]([O-])Cc1c[nH]c(Cl)c1 + hydrogen chloride, Cl: chlorination of the aromatic ring | -26.5 | -26.0
- O=P(O)(O)OCc1ccncc1 + water, O -> phosphoric acid, O=P(O)(O)O + OCc1ccncc1: hydrolysis of the phosphate | 2.3 | 0.8
- O=P(O)(O)OCc1ccncc1 + methane, C -> methyl phosphate, COP(=O)(O)O + Cc1ccncc1: exchange of groups with methane | 3.0 | -0.6
- O=P(O)(O)OCc1ccncc1 + nitric acid, O[N+](=O)[O-] -> O=[N+]([O-])c1cnccc1COP(=O)(O)O + water, O: nitration of the aromatic ring with nitric acid | -26.9 | -25.1
- O=P(O)(O)OCc1ccncc1 + chlorine, ClCl -> O=P(O)(O)OCc1ccncc1Cl + hydrogen chloride, Cl: chlorination of the aromatic ring | -28.5 | -27.8
- CN(C)CC(C)(C)Cl + chlorine, ClCl -> CN(C)CC(C)(Cl)CCl + hydrogen chloride, Cl: chlorination of a saturated carbon | -28.2 | -27.4
- CN(C)CC(C)(C)Cl -> CC(C)=CN(C)C + hydrogen chloride, Cl: loss of hydrogen chloride | 17.0 | 5.6
- CN(C)CC(C)(C)Cl + water, O -> CN(C)CC(C)(C)O + hydrogen chloride, Cl: exchange of chlorine for hydroxyl | 3.0 | 3.8
- CN(C)CC(C)(C)Cl + methane, C -> CC(C)Cl + CCN(C)C: exchange of groups with methane | 4.8 | 2.4
- NCC(=O)CO + methylamine, CN -> CN=C(CN)CO + water, O: imine formation with methylamine | 0.9 | 2.5
- NCC(=O)CO -> NCC(=O)C=O + hydrogen, [H][H]: loss of hydrogen from the alcohol | 23.9 | 14.9
- NCC(=O)CO + methane, C -> ethanol, CCO + NCC=O: exchange of groups with methane | 10.4 | 8.5
- NCC(=O)CO + water, O -> NCC(O)(O)CO: hydration of the carbonyl group | -9.5 | 3.3